Conformers, computed (isolated molecules, atoms numbered as in the SMILES, hydrogens last, from a machine-learned potential, ±0.4 kJ/mol)

COC(=O)[C@@]1(C)CSCC[C@@H](Br)C1:

{"conformer": "1", "shape": "C1-O2-C3-O4 0°; O2-C3-C5-C6 80°", "relative_energy_kj_per_mol": 0.00}
{"conformer": "2", "shape": "C1-O2-C3-O4 1°; O2-C3-C5-C6 -74°", "relative_energy_kj_per_mol": 1.69}
{"conformer": "3", "shape": "C1-O2-C3-O4 0°; O2-C3-C5-C6 176°", "relative_energy_kj_per_mol": 4.95}
{"conformer": "4", "shape": "C1-O2-C3-O4 -5°; O2-C3-C5-C6 64°", "relative_energy_kj_per_mol": 5.79}

COC(=O)[C@@]1(C)CSCC[C@H](Br)C1:

{"conformer": "1", "shape": "C1-O2-C3-O4 -2°; O2-C3-C5-C6 34°", "relative_energy_kj_per_mol": 0.00}
{"conformer": "2", "shape": "C1-O2-C3-O4 0°; O2-C3-C5-C6 -58°", "relative_energy_kj_per_mol": 2.62}
{"conformer": "3", "shape": "C1-O2-C3-O4 1°; O2-C3-C5-C6 120°", "relative_energy_kj_per_mol": 3.49}
{"conformer": "4", "shape": "C1-O2-C3-O4 0°; O2-C3-C5-C6 26°", "relative_energy_kj_per_mol": 7.60}

O=[N+]([O-])[C@@H]1CN1c1ccccc1:

{"conformer": "1", "shape": "O1-N2-C4-C5 -152°; C5-N6-C7-C8 -55°", "relative_energy_kj_per_mol": 0.00}
{"conformer": "2", "shape": "O1-N2-C4-C5 20°; C5-N6-C7-C8 46°", "relative_energy_kj_per_mol": 5.96}
{"conformer": "3", "shape": "O1-N2-C4-C5 28°; C5-N6-C7-C8 17°", "relative_energy_kj_per_mol": 12.55}

C#C[C@@H]1CS[C@@H]2C[C@H](S(N)(=O)=O)CCCO[C@@]12Cl:

{"conformer": "1", "shape": "C7-C8-S9-N10 60°; C8-S9-N10-H27 114°", "relative_energy_kj_per_mol": 0.00}
{"conformer": "2", "shape": "C7-C8-S9-N10 174°; C8-S9-N10-H27 119°", "relative_energy_kj_per_mol": 4.54}
{"conformer": "3", "shape": "C7-C8-S9-N10 -60°; C8-S9-N10-H27 115°", "relative_energy_kj_per_mol": 4.56}
{"conformer": "4", "shape": "C7-C8-S9-N10 61°; C8-S9-N10-H27 -119°", "relative_energy_kj_per_mol": 5.74}
{"conformer": "5", "shape": "C7-C8-S9-N10 -62°; C8-S9-N10-H27 -118°", "relative_energy_kj_per_mol": 5.80}